## Reaction thermochemistry, calculated (isolated molecules, 298.15 K, ±0.02 to 0.06 eV)

| reaction | type | heat of reaction (eV) | ΔG (eV) |
| --- | --- | --- | --- |
| Cc1cc(C(F)(F)F)cc(C(=O)c2ccc3ccccc3c2)c1O + O (water) = Cc1cc(C(F)(F)F)cc(C(O)(O)c2ccc3ccccc3c2)c1O | hydration of the carbonyl group | 0.067 | 0.572 |
| Cc1cc(C(F)(F)F)cc(C(=O)c2ccc3ccccc3c2)c1O + NO (hydroxylamine) = Cc1cc(C(F)(F)F)cc(C(=NO)c2ccc3ccccc3c2)c1O + O (water) | oxime formation | -0.360 | -0.295 |
| Cc1cc(C(F)(F)F)cc(C(=O)c2ccc3ccccc3c2)c1O + C (methane) = Cc1cc(C(F)(F)F)cc(C=O)c1O + Cc1ccc2ccccc2c1 | exchange of groups with methane | 0.349 | 0.183 |
| Cc1cc(C(F)(F)F)cc(C(=O)c2ccc3ccccc3c2)c1O + ClCl (chlorine) = Cc1c(O)c(C(=O)c2ccc3ccccc3c2)cc(C(F)(F)F)c1Cl + Cl (hydrogen chloride) | chlorination of the aromatic ring | -1.117 | -1.088 |
| Cc1cc(C(F)(F)F)cc(C(=O)c2ccc3ccccc3c2)c1O + CO (methanol) = COC(O)(c1ccc2ccccc2c1)c1cc(C(F)(F)F)cc(C)c1O | addition of methanol to the carbonyl group | -0.151 | 0.420 |
| Cc1cc(C(F)(F)F)cc(C(=O)c2ccc3ccccc3c2)c1O + O[N+](=O)[O-] (nitric acid) = Cc1cc(C(F)(F)F)cc(C(=O)c2cc([N+](=O)[O-])c3ccccc3c2)c1O + O (water) | nitration of the aromatic ring with nitric acid | -1.093 | -1.021 |
| Cc1cc(C(F)(F)F)cc(C(=O)c2ccc3ccccc3c2)c1O + CN (methylamine) = CN=C(c1ccc2ccccc2c1)c1cc(C(F)(F)F)cc(C)c1O + O (water) | imine formation with methylamine | -0.171 | -0.123 |
| Cc1cc(C(F)(F)F)cc(C(=O)c2ccc3ccccc3c2)c1O + ClCl (chlorine) = O=C(c1ccc2ccccc2c1)c1cc(C(F)(F)F)cc(CCl)c1O + Cl (hydrogen chloride) | chlorination of a saturated carbon | -1.118 | -1.081 |
| N#Cc1cc2cccc(CN)c2[nH]1 + C (methane) = C#N (hydrogen cyanide) + Cc1cc2cccc(CN)c2[nH]1 | exchange of groups with methane | 0.324 | 0.293 |
| N#Cc1cc2cccc(CN)c2[nH]1 + ClCl (chlorine) = N#Cc1cc2cc(Cl)cc(CN)c2[nH]1 + Cl (hydrogen chloride) | chlorination of the aromatic ring | -1.256 | -1.236 |
| N#Cc1cc2cccc(CN)c2[nH]1 + O[N+](=O)[O-] (nitric acid) = N#Cc1[nH]c2c(CN)cccc2c1[N+](=O)[O-] + O (water) | nitration of the aromatic ring with nitric acid | -1.149 | -1.085 |
| N#Cc1cc2cccc(CN)c2[nH]1 + C (methane) = CN (methylamine) + Cc1cccc2cc(C#N)[nH]c12 | exchange of groups with methane | 0.317 | 0.202 |
| N#Cc1cc2cccc(CN)c2[nH]1 + O[N+](=O)[O-] (nitric acid) = N#Cc1cc2cc([N+](=O)[O-])cc(CN)c2[nH]1 + O (water) | nitration of the aromatic ring with nitric acid | -1.357 | -1.295 |
| N#Cc1cc2cccc(CN)c2[nH]1 + ClCl (chlorine) = N#Cc1[nH]c2c(CN)cccc2c1Cl + Cl (hydrogen chloride) | chlorination of the aromatic ring | -1.150 | -1.133 |
| N#Cc1cc2cccc(CN)c2[nH]1 + ClCl (chlorine) = N#Cc1cc2cccc(C(N)Cl)c2[nH]1 + Cl (hydrogen chloride) | chlorination of a saturated carbon | -1.400 | -1.365 |
| N#Cc1cc2cccc(CN)c2[nH]1 + O (water) = NCc1cccc2cc(C(N)=O)[nH]c12 | addition of water to the C≡N bond | -0.894 | -0.418 |
| Cc1cccc(C(F)F)c1 + ClCl (chlorine) = Cc1cccc(C(F)(F)Cl)c1 + Cl (hydrogen chloride) | chlorination of a saturated carbon | -1.301 | -1.261 |
| Cc1cccc(C(F)F)c1 + C (methane) = Cc1cccc(C)c1 + FCF | exchange of groups with methane | 0.259 | 0.154 |
| Cc1cccc(C(F)F)c1 + ClCl (chlorine) = Cc1ccc(Cl)c(C(F)F)c1 + Cl (hydrogen chloride) | chlorination of the aromatic ring | -1.228 | -1.205 |
| Cc1cccc(C(F)F)c1 + ClCl (chlorine) = FC(F)c1cccc(CCl)c1 + Cl (hydrogen chloride) | chlorination of a saturated carbon | -1.165 | -1.120 |
| Cc1cccc(C(F)F)c1 + ClCl (chlorine) = Cc1cc(Cl)cc(C(F)F)c1 + Cl (hydrogen chloride) | chlorination of the aromatic ring | -1.261 | -1.239 |
| Cc1cccc(C(F)F)c1 + O[N+](=O)[O-] (nitric acid) = Cc1cc(C(F)F)ccc1[N+](=O)[O-] + O (water) | nitration of the aromatic ring with nitric acid | -1.198 | -1.107 |
| Cc1cccc(C(F)F)c1 + O[N+](=O)[O-] (nitric acid) = Cc1cccc(C(F)F)c1[N+](=O)[O-] + O (water) | nitration of the aromatic ring with nitric acid | -1.113 | -1.013 |
| C=CCOC(=O)NCc1ccccc1 + ClCl (chlorine) = C=CCOC(=O)NC(Cl)c1ccccc1 + Cl (hydrogen chloride) | chlorination of a saturated carbon | -1.297 | -1.290 |
| C=CCOC(=O)NCc1ccccc1 + O (water) = CC(O)COC(=O)NCc1ccccc1 | addition of water to the C=C bond | -0.651 | -0.131 |
| C=CCOC(=O)NCc1ccccc1 + Cl (hydrogen chloride) = O=C(NCc1ccccc1)OCCCCl | addition of hydrogen chloride to the C=C bond | -0.680 | -0.215 |
| C=CCOC(=O)NCc1ccccc1 + C=CC=C (1,3-butadiene) = O=C(NCc1ccccc1)OCC1CC=CCC1 | Diels-Alder reaction with 1,3-butadiene | -1.777 | -1.117 |
| C=CCOC(=O)NCc1ccccc1 + C (methane) = C=CCOC(=O)NC + Cc1ccccc1 (toluene) | exchange of groups with methane | 0.184 | -0.015 |
| C=CCOC(=O)NCc1ccccc1 + O[N+](=O)[O-] (nitric acid) = C=CCOC(=O)NCc1cccc([N+](=O)[O-])c1 + O (water) | nitration of the aromatic ring with nitric acid | -1.325 | -1.262 |
| C=CCOC(=O)NCc1ccccc1 + Cl (hydrogen chloride) = CC(Cl)COC(=O)NCc1ccccc1 | addition of hydrogen chloride to the C=C bond | -0.792 | -0.323 |
| C=CCOC(=O)NCc1ccccc1 + O (water) = C=CCO (allyl alcohol) + O=C(O)NCc1ccccc1 | hydrolysis of the C(=O)-O bond | 0.153 | 0.057 |
| CSC=CCOC(C)=O + C=CC=C (1,3-butadiene) = CSC1CC=CCC1COC(C)=O | Diels-Alder reaction with 1,3-butadiene | -1.716 | -1.041 |
| CSC=CCOC(C)=O + ClCl (chlorine) = CSC=CC(Cl)OC(C)=O + Cl (hydrogen chloride) | chlorination of a saturated carbon | -1.288 | -1.251 |
| CSC=CCOC(C)=O + Cl (hydrogen chloride) = CSC(Cl)CCOC(C)=O | addition of hydrogen chloride to the C=C bond | -0.649 | -0.162 |
| CSC=CCOC(C)=O + ClCl (chlorine) = CSC=CCOC(=O)CCl + Cl (hydrogen chloride) | chlorination of a saturated carbon | -1.006 | -0.962 |
| CSC=CCOC(C)=O + O (water) = CSC(O)CCOC(C)=O | addition of water to the C=C bond | -0.514 | -0.017 |
| CSC=CCOC(C)=O + Cl (hydrogen chloride) = CSCC(Cl)COC(C)=O | addition of hydrogen chloride to the C=C bond | -0.660 | -0.157 |
| CSC=CCOC(C)=O + O (water) = CC(=O)O (acetic acid) + CSC=CCO | hydrolysis of the C(=O)-O bond | 0.172 | 0.102 |
| CSC=CCOC(C)=O + Br (hydrogen bromide) = CSC(Br)CCOC(C)=O | addition of hydrogen bromide to the C=C bond | -0.743 | -0.248 |
| O=Cc1ccc(C=O)[nH]1 + CN (methylamine) = CN=Cc1ccc(C=O)[nH]1 + O (water) | imine formation with methylamine | -0.277 | -0.240 |
| O=Cc1ccc(C=O)[nH]1 + ClCl (chlorine) = O=Cc1cc(Cl)c(C=O)[nH]1 + Cl (hydrogen chloride) | chlorination of the aromatic ring | -1.127 | -1.127 |
| O=Cc1ccc(C=O)[nH]1 + C (methane) = C=O (formaldehyde) + Cc1ccc(C=O)[nH]1 | exchange of groups with methane | 0.538 | 0.441 |
| O=Cc1ccc(C=O)[nH]1 + O (water) = O=Cc1ccc(C(O)O)[nH]1 | hydration of the carbonyl group | -0.127 | 0.339 |
| O=Cc1ccc(C=O)[nH]1 + [H][H] (hydrogen) = O=Cc1ccc(CO)[nH]1 | hydrogenation of the C=O bond | -0.589 | -0.252 |
| O=Cc1ccc(C=O)[nH]1 + C#N (hydrogen cyanide) = N#CC(O)c1ccc(C=O)[nH]1 | addition of hydrogen cyanide to the carbonyl group | -0.303 | 0.148 |
| O=Cc1ccc(C=O)[nH]1 + O[N+](=O)[O-] (nitric acid) = O=Cc1cc([N+](=O)[O-])c(C=O)[nH]1 + O (water) | nitration of the aromatic ring with nitric acid | -1.127 | -1.087 |
| O=Cc1ccc(C=O)[nH]1 + CO (methanol) = COC(O)c1ccc(C=O)[nH]1 | addition of methanol to the carbonyl group | -0.349 | 0.175 |
| OCCc1nccnc1C(S)=CC1CCCCC1(Cl)B(O)O + O[N+](=O)[O-] (nitric acid) = O=[N+]([O-])c1cnc(C(S)=CC2CCCCC2(Cl)B(O)O)c(CCO)n1 + O (water) | nitration of the aromatic ring with nitric acid | -0.914 | -0.898 |
| OCCc1nccnc1C(S)=CC1CCCCC1(Cl)B(O)O + Cl (hydrogen chloride) = OCCc1nccnc1C(S)(Cl)CC1CCCCC1(Cl)B(O)O | addition of hydrogen chloride to the C=C bond | 0.099 | 0.590 |
| OCCc1nccnc1C(S)=CC1CCCCC1(Cl)B(O)O + O[N+](=O)[O-] (nitric acid) = O=[N+]([O-])c1cnc(CCO)c(C(S)=CC2CCCCC2(Cl)B(O)O)n1 + O (water) | nitration of the aromatic ring with nitric acid | -0.951 | -0.897 |
| OCCc1nccnc1C(S)=CC1CCCCC1(Cl)B(O)O + O (water) = OCCc1nccnc1C(S)C(O)C1CCCCC1(Cl)B(O)O | addition of water to the C=C bond | 0.276 | 0.743 |
| OCCc1nccnc1C(S)=CC1CCCCC1(Cl)B(O)O + C (methane) = CCc1nccnc1C(S)=CC1CCCCC1(Cl)B(O)O + CO (methanol) | exchange of groups with methane | 0.738 | 0.546 |
| OCCc1nccnc1C(S)=CC1CCCCC1(Cl)B(O)O = C=Cc1nccnc1C(S)=CC1CCCCC1(Cl)B(O)O + O (water) | loss of water | 0.875 | 0.317 |
| OCCc1nccnc1C(S)=CC1CCCCC1(Cl)B(O)O + [H][H] (hydrogen) = OCCc1nccnc1C(S)CC1CCCCC1(Cl)B(O)O | hydrogenation of the C=C bond | -0.827 | -0.521 |
| OCCc1nccnc1C(S)=CC1CCCCC1(Cl)B(O)O = O=CCc1nccnc1C(S)=CC1CCCCC1(Cl)B(O)O + [H][H] (hydrogen) | loss of hydrogen from the alcohol | 1.147 | 0.707 |
| CC(=O)Oc1cnccc1O + O (water) = CC(=O)O (acetic acid) + Oc1ccncc1O | hydrolysis of the C(=O)-O bond | -0.068 | -0.145 |
| CC(=O)Oc1cnccc1O + O[N+](=O)[O-] (nitric acid) = CC(=O)Oc1cncc([N+](=O)[O-])c1O + O (water) | nitration of the aromatic ring with nitric acid | -1.252 | -1.190 |
| CC(=O)Oc1cnccc1O + ClCl (chlorine) = CC(=O)Oc1c(O)ccnc1Cl + Cl (hydrogen chloride) | chlorination of the aromatic ring | -1.272 | -1.247 |
| CC(=O)Oc1cnccc1O + C (methane) = CC (ethane) + O=COc1cnccc1O | exchange of groups with methane | 0.474 | 0.467 |
| CC(=O)Oc1cnccc1O + O[N+](=O)[O-] (nitric acid) = CC(=O)Oc1c(O)ccnc1[N+](=O)[O-] + O (water) | nitration of the aromatic ring with nitric acid | -1.111 | -1.047 |
| CC(=O)Oc1cnccc1O + ClCl (chlorine) = O=C(CCl)Oc1cnccc1O + Cl (hydrogen chloride) | chlorination of a saturated carbon | -0.947 | -0.906 |
| CC(=O)Oc1cnccc1O + ClCl (chlorine) = CC(=O)Oc1cnc(Cl)cc1O + Cl (hydrogen chloride) | chlorination of the aromatic ring | -1.305 | -1.282 |
| COC(=O)CNC(=O)NCC(=O)O + O (water) = COC(=O)CN + O=C(O)CNC(=O)O | hydrolysis of the C(=O)-N bond | 0.153 | 0.031 |
| COC(=O)CNC(=O)NCC(=O)O + ClCl (chlorine) = COC(=O)C(Cl)NC(=O)NCC(=O)O + Cl (hydrogen chloride) | chlorination of a saturated carbon | -1.226 | -1.223 |
| COC(=O)CNC(=O)NCC(=O)O + C (methane) = CNC(=O)NCC(=O)O + COC(C)=O (methyl acetate) | exchange of groups with methane | 0.161 | -0.009 |
| COC(=O)CNC(=O)NCC(=O)O + CO (methanol) = COC(=O)CNC(=O)NCC(=O)OC + O (water) | esterification with methanol | -0.233 | -0.179 |
| COC(=O)CNC(=O)NCC(=O)O + O (water) = CO (methanol) + O=C(O)CNC(=O)NCC(=O)O | hydrolysis of the C(=O)-O bond | 0.226 | 0.150 |
| COC(=O)CNC(=O)NCC(=O)O + CN (methylamine) = CNC(=O)CNC(=O)NCC(=O)OC + O (water) | condensation of the acid with methylamine | -0.375 | -0.351 |
| COC(=O)CNC(=O)NCC(=O)O = CNC(=O)NCC(=O)OC + O=C=O (carbon dioxide) | loss of carbon dioxide | -0.249 | -0.758 |
| COC(=O)CNC(=O)NCC(=O)O + C (methane) = CCNC(=O)NCC(=O)O + COC=O (methyl formate) | exchange of groups with methane | 0.378 | 0.260 |
| CC(C)CNCO = CC(C)CNC=O + [H][H] (hydrogen) | loss of hydrogen from the alcohol | 0.008 | -0.367 |
| CC(C)CNCO + C (methane) = CC (ethane) + CCCNCO | exchange of groups with methane | 0.185 | 0.134 |
| CC(C)CNCO + ClCl (chlorine) = CC(C)(Cl)CNCO + Cl (hydrogen chloride) | chlorination of a saturated carbon | -1.491 | -1.445 |
| CC(C)CNCO + ClCl (chlorine) = CC(C)CNC(O)Cl + Cl (hydrogen chloride) | chlorination of a saturated carbon | -1.496 | -1.467 |
| CC(=O)c1cc(F)[nH]n1 + ClCl (chlorine) = CC(=O)c1n[nH]c(F)c1Cl + Cl (hydrogen chloride) | chlorination of the aromatic ring | -0.934 | -0.910 |
| CC(=O)c1cc(F)[nH]n1 + O[N+](=O)[O-] (nitric acid) = CC(=O)c1n[nH]c(F)c1[N+](=O)[O-] + O (water) | nitration of the aromatic ring with nitric acid | -0.745 | -0.679 |
| CC(=O)c1cc(F)[nH]n1 + O (water) = CC(O)(O)c1cc(F)[nH]n1 | hydration of the carbonyl group | -0.104 | 0.413 |
| CC(=O)c1cc(F)[nH]n1 + CO (methanol) = COC(C)(O)c1cc(F)[nH]n1 | addition of methanol to the carbonyl group | -0.310 | 0.274 |
| CC(=O)c1cc(F)[nH]n1 + ClCl (chlorine) = O=C(CCl)c1cc(F)[nH]n1 + Cl (hydrogen chloride) | chlorination of a saturated carbon | -1.035 | -1.003 |
| CC(=O)c1cc(F)[nH]n1 + CN (methylamine) = CN=C(C)c1cc(F)[nH]n1 + O (water) | imine formation with methylamine | -0.065 | -0.012 |
| CC(=O)c1cc(F)[nH]n1 + NO (hydroxylamine) = CC(=NO)c1cc(F)[nH]n1 + O (water) | oxime formation | -0.428 | -0.333 |